## Reaction energies, calculated (isolated molecules, 298.15 K, ±0.7 kcal/mol)

| reaction | type | heat of reaction (kcal/mol) | Gibbs energy of reaction (kcal/mol) | log10 K |
| --- | --- | --- | --- | --- |
| C#Cc1cccc(NCNC(C)=O)c1 + chlorine (ClCl) = C#Cc1cccc(NCNC(=O)CCl)c1 + hydrogen chloride (Cl) | chlorination of a saturated carbon | -26.7 | -25.1 | 18.4 |
| C#Cc1cccc(NCNC(C)=O)c1 + water (O) = C#Cc1cccc(NCN)c1 + acetic acid (CC(=O)O) | hydrolysis of the C(=O)-N bond | 5.8 | 4.1 | -3.0 |
| C=CCC(=O)NCO + chlorine (ClCl) = C=CC(Cl)C(=O)NCO + hydrogen chloride (Cl) | chlorination of a saturated carbon | -27.1 | -26.5 | 19.4 |
| C=CCC(=O)NCO + hydrogen ([H][H]) = CCCC(=O)NCO | hydrogenation of the C=C bond | -30.4 | -21.6 | 15.8 |